# Geometry and vibrations, calculated (gas phase, Å, at the energy minimum)

## COC[C@@H](c1ccccc1)[C@@H]1CO1, C11H14O2

Vibrational wavenumbers, cm⁻¹: 29, 66, 70, 88, 99, 160, 226, 243, 258, 283, 301, 366, 406, 411, 543, 612, 631, 656, 714, 764, 792, 850, 864, 867, 931, 943, 992, 996, 1008, 1018, 1019, 1047, 1057, 1098, 1113, 1144, 1163, 1172, 1173, 1183, 1188, 1203, 1215, 1235, 1266, 1283, 1298, 1335, 1362, 1376, 1413, 1451, 1481, 1488, 1500, 1512, 1528, 1533, 1537, 1631, 1653, 2989, 2997, 3030, 3049, 3053, 3122, 3128, 3140, 3169, 3181, 3191, 3200, 3207, 3229
Zero-point energy: 601.3 kJ/mol
Entropy at 298.15 K (vibrations below 60 cm^-1 counted as 60): 465.9 J/(mol K)
Rotational constants (GHz): 1.354, 0.493, 0.419

27
C11H14O2
C -2.069 0.199 -2.840
H 1.812 -2.339 2.593
C -0.670 0.371 -0.870
H -1.709 0.821 0.955
C 1.791 1.601 1.777
H 2.213 0.685 2.165
H 0.062 -0.052 -2.840
C 2.291 -2.457 1.616
H 3.354 -2.632 1.756
C 0.984 1.550 0.561
C 0.793 -0.985 0.609
H 1.847 -3.320 1.112
C -1.810 0.638 -0.106
C -0.815 0.154 -2.239
H 0.316 -1.808 0.064
H 0.924 2.456 -0.035
O 2.154 -1.289 0.840
H 2.307 2.518 2.028
C -3.198 0.461 -2.072
H 0.262 -0.857 1.560
C -3.064 0.681 -0.705
H 1.446 0.215 -1.010
H -3.937 0.889 -0.104
C 0.693 0.288 -0.220
H -2.163 0.030 -3.903
H -4.174 0.496 -2.535
O 0.360 1.685 1.843

## COC[C@@H](c1ccccc1)[C@H]1CO1, C11H14O2

Vibrational wavenumbers, cm⁻¹: 44, 58, 82, 92, 108, 135, 215, 235, 253, 288, 305, 388, 413, 429, 552, 590, 628, 667, 712, 748, 782, 853, 859, 872, 930, 949, 988, 1001, 1006, 1011, 1020, 1051, 1085, 1097, 1105, 1128, 1166, 1173, 1174, 1183, 1188, 1204, 1219, 1235, 1265, 1283, 1313, 1334, 1359, 1380, 1422, 1433, 1481, 1488, 1500, 1511, 1525, 1531, 1535, 1630, 1654, 2986, 2997, 3025, 3048, 3053, 3113, 3141, 3154, 3171, 3182, 3192, 3204, 3209, 3212
Zero-point energy: 601.5 kJ/mol
Entropy at 298.15 K (vibrations below 60 cm^-1 counted as 60): 465.5 J/(mol K)
Rotational constants (GHz): 1.292, 0.510, 0.440

27
C11H14O2
H 0.166 4.472 1.502
C -0.172 2.377 1.835
H -0.408 0.248 1.893
H 0.831 1.898 -1.853
H 0.807 4.159 -0.871
C -2.255 -3.103 -1.119
H 2.582 0.199 0.771
H -2.383 -3.396 -0.072
O 1.403 -1.497 1.273
C 0.204 0.913 -0.056
H 0.412 -0.343 -1.753
H 3.408 -1.434 0.568
H -2.161 -3.994 -1.732
C 0.549 2.030 -0.817
C 2.488 -0.864 0.583
H 1.417 -2.299 -0.678
H -1.920 -0.504 -0.874
C 1.326 -1.358 -0.149
H -1.294 -1.396 0.527
C 0.537 3.306 -0.264
C -1.112 -1.160 -0.528
C 0.176 3.482 1.067
H -3.139 -2.540 -1.435
O -1.080 -2.345 -1.291
H -0.452 2.506 2.871
C -0.159 1.102 1.280
C 0.231 -0.458 -0.681

## COC[C@@H](c1ccccc1)[S@@](C)=O, C10H14O2S

Vibrational wavenumbers, cm⁻¹: 44, 50, 77, 86, 95, 126, 196, 221, 233, 252, 264, 291, 309, 362, 396, 413, 511, 557, 619, 631, 649, 701, 711, 780, 858, 860, 930, 942, 963, 988, 989, 1008, 1018, 1020, 1051, 1088, 1103, 1116, 1173, 1175, 1187, 1198, 1205, 1223, 1239, 1288, 1306, 1330, 1336, 1368, 1422, 1450, 1472, 1480, 1488, 1501, 1508, 1523, 1533, 1629, 1652, 2992, 3001, 3036, 3042, 3060, 3064, 3147, 3147, 3159, 3168, 3185, 3195, 3206, 3215
Zero-point energy: 585.1 kJ/mol
Entropy at 298.15 K (vibrations below 60 cm^-1 counted as 60): 489.3 J/(mol K)
Rotational constants (GHz): 1.090, 0.477, 0.409

27
C10H14O2S
H 1.437 3.193 2.349
H -1.982 -4.553 0.084
C 2.483 2.473 0.617
H -0.602 -4.106 -0.945
H -2.447 1.907 -0.144
H -0.398 1.557 2.145
C 0.403 0.615 0.391
H 1.439 -0.079 -1.359
C 2.481 1.545 -0.419
C -0.263 -1.799 0.224
H 0.301 -1.968 -0.700
C -1.957 1.676 -1.089
H -2.591 1.978 -1.919
C -1.061 -3.980 0.039
H -0.985 2.160 -1.155
H -0.368 -4.347 0.803
S -1.756 -0.102 -1.239
O -0.857 -0.330 -2.400
H -1.427 -0.238 1.109
C -0.730 -0.356 0.276
C 0.411 1.553 1.425
H 0.400 -1.996 1.075
H 3.283 1.543 -1.144
C 1.450 0.619 -0.534
C 1.444 2.475 1.540
O -1.397 -2.629 0.267
H 3.287 3.189 0.703

## COC[C@@H](c1ccccc1)c1ccncc1, C14H15NO

Vibrational wavenumbers, cm⁻¹: 23, 32, 62, 65, 83, 123, 196, 214, 234, 256, 292, 297, 339, 385, 410, 470, 497, 565, 601, 630, 645, 678, 712, 751, 769, 789, 835, 860, 872, 882, 929, 978, 989, 1001, 1003, 1006, 1011, 1019, 1032, 1050, 1088, 1096, 1104, 1122, 1169, 1173, 1187, 1200, 1209, 1219, 1236, 1246, 1254, 1269, 1283, 1334, 1354, 1364, 1375, 1418, 1445, 1482, 1487, 1500, 1512, 1527, 1532, 1532, 1605, 1633, 1646, 1653, 2972, 2994, 3015, 3045, 3050, 3143, 3168, 3169, 3170, 3172, 3187, 3187, 3197, 3208, 3216
Zero-point energy: 680.3 kJ/mol
Entropy at 298.15 K (vibrations below 60 cm^-1 counted as 60): 501.6 J/(mol K)
Rotational constants (GHz): 0.646, 0.416, 0.289

31
C14H15NO
H -0.147 0.676 2.589
C -0.204 -1.206 0.469
H -0.749 1.310 -3.830
C -0.737 0.132 0.001
C 1.623 -2.779 0.677
H 1.810 -0.815 -0.165
C -1.049 -2.138 1.068
C -0.870 0.107 -1.513
H 0.614 2.207 -1.345
H -2.252 0.371 -3.702
H -1.231 -4.087 1.945
H 1.151 -4.663 1.594
C 0.305 1.387 1.909
O -1.593 1.238 -1.939
N 1.712 3.315 1.635
H -2.091 -1.889 1.223
C 0.772 -3.702 1.277
C -1.728 1.261 -3.341
H -2.302 2.146 -3.599
H 0.123 0.084 -1.983
C 1.521 3.200 0.321
C 0.110 1.270 0.532
H -1.393 -0.809 -1.811
H 2.015 3.939 -0.297
C -0.565 -3.379 1.474
H -1.746 0.255 0.404
H 2.666 -3.020 0.526
C 1.138 -1.539 0.279
C 0.739 2.212 -0.273
H 1.258 2.506 3.471
C 1.099 2.409 2.405